Reaction enthalpies from bond strengths (calculated, gas phase, 298.15 K, bond dissociation enthalpies in kcal/mol, from a machine-learned potential, ±0.5 kcal/mol)

O=[N+]([O-])Cc1cc[nH]c1 + F -> O=[N+]([O-])CF + c1cc[nH]c1
Broken: C-C in O=[N+]([O-])Cc1cc[nH]c1 110.1, F-H in F 136.3
Formed: C-F in O=[N+]([O-])CF 108.8, C-H in c1cc[nH]c1 119.3
ΔH = 246.4 - 228.1 = 18.3 kcal/mol

O=P(O)(O)OCc1ccncc1 + ClCl -> O=P(O)(O)OC(Cl)c1ccncc1 + Cl
Broken: C-H in O=P(O)(O)OCc1ccncc1 86.5, Cl-Cl in ClCl 57.8
Formed: C-Cl in O=P(O)(O)OC(Cl)c1ccncc1 69.1, H-Cl in Cl 103.0
ΔH = 144.3 - 172.1 = -27.8 kcal/mol